**Calculated conformers of C1CCCC(C[C@H]2C[C@@H]3CNCO[C@H]3CS2)CCC1 (gas phase, atoms numbered as in the SMILES, hydrogens last, from a machine-learned potential, ±0.004 eV)**

conformer,shape,energy above the lowest (eV)
1,C4-C5-C6-C7 -63°; C5-C6-C7-C8 171°; C6 on C7 axial; C10 on C9 equatorial; O13 on C14 equatorial; C8 on C9 equatorial; C15 on C14 equatorial,0.000
2,C4-C5-C6-C7 -54°; C5-C6-C7-C8 179°; C6 on C7 axial; C10 on C9 equatorial; O13 on C14 equatorial; C8 on C9 equatorial; C15 on C14 equatorial,0.078
3,C4-C5-C6-C7 -175°; C5-C6-C7-C8 48°; C6 on C7 axial; C10 on C9 equatorial; O13 on C14 equatorial; C8 on C9 equatorial; C15 on C14 equatorial,0.096
4,C4-C5-C6-C7 -80°; C5-C6-C7-C8 68°; C6 on C7 axial; C10 on C9 equatorial; O13 on C14 equatorial; C8 on C9 equatorial; C15 on C14 equatorial,0.120
5,C4-C5-C6-C7 167°; C5-C6-C7-C8 171°,0.174